## Reaction thermochemistry, calculated (isolated molecules, 298.15 K, ±3 kJ/mol)

reaction: type; reaction enthalpy (kJ/mol); ΔG (kJ/mol)
CC(C)C1CCN(N)C(=O)C1 + chlorine (ClCl) = CC(C)C1(Cl)CCN(N)C(=O)C1 + hydrogen chloride (Cl): chlorination of a saturated carbon; -136.4; -132.8
CC(C)C1CCN(N)C(=O)C1 + chlorine (ClCl) = CC(C)C1CCN(N)C(=O)C1Cl + hydrogen chloride (Cl): chlorination of a saturated carbon; -115.6; -110.9
CC(C)C1CCN(N)C(=O)C1 + methane (C) = ethane (CC) + CCC1CCN(N)C(=O)C1: exchange of groups with methane; 13.9; 9.3